**Computed vibrations of O=C(NCCO)Nc1ccc(Cl)cc1, C9H11ClN2O2 (isolated molecules, harmonic)**

Vibrational wavenumbers, cm⁻¹: 33, 41, 66, 96, 119, 152, 164, 216, 219, 272, 331, 338, 361, 398, 418, 470, 501, 514, 577, 606, 645, 674, 715, 731, 772, 827, 853, 857, 885, 953, 959, 986, 995, 1031, 1082, 1101, 1121, 1131, 1166, 1196, 1234, 1276, 1287, 1308, 1322, 1339, 1360, 1414, 1436, 1452, 1467, 1486, 1516, 1535, 1595, 1651, 1657, 1767, 3027, 3042, 3085, 3105, 3174, 3208, 3212, 3254, 3534, 3636, 3869
Zero-point energy: 124.1 kcal/mol
Entropy at 298.15 K (vibrations below 60 cm^-1 counted as 60): 489.0 J/(mol K)
Rotational constants (GHz): 1.519, 0.253, 0.220